# Calculated isomers (isolated molecules, 298.15 K)

## C8H5BrN2O (±0.01 eV)

isomer	relative enthalpy (eV)
N#Cc1cccc(/C=N/O)c1Br	0.000
N#Cc1cccc(/C=N\O)c1Br	0.106

## C13H16N4S (±0.012 eV)

isomer	relative enthalpy (eV)
c1cc(N[C@]23CC[C@H]2CCCS3)c2nn[nH]c2c1	0.000
c1cc(N[C@]23CC[C@@H]2CCCS3)c2nn[nH]c2c1	0.301

## C8H12ClNO3 (±0.01 eV)

isomer	relative enthalpy (eV)
COC(=O)NC(=O)[C@H]1CC[C@H](Cl)C1	0.000
COC(=O)NC(=O)[C@H]1CC[C@@H](Cl)C1	0.047

## C9H12F3NO (±0.01 eV)

isomer	relative enthalpy (eV)
CN(C)/C=C/C=C/C=C/OC(F)(F)F	0.000
CN(C)/C=C/C=C\C=C/OC(F)(F)F	0.018
CN(C)/C=C/C=C\C=C\OC(F)(F)F	0.036

## C8H8N2O3S (±0.03 eV)

isomer	relative enthalpy (eV)
NC(=O)Sc1cc(C(=O)O)ccc1N	0.000
CS(=O)(=O)c1nc2ccc(O)cc2[nH]1	1.683
COc1sc(C#CNC(C)=O)nc1O	3.787

## C7H10O3 (±0.009 eV)

isomer	relative enthalpy (eV)
O=CCC(=O)/C=C/CCO	0.000
O=CCC(=O)/C=C\CCO	0.046

## C14H23N7OSi (±0.014 eV)

isomer	relative enthalpy (eV)
CC(C)(C)/C=C(/C[Si](C)(C)c1nn[nH]n1)NC(=O)c1cnc[nH]1	0.000
CC(C)(C)/C=C(\C[Si](C)(C)c1nn[nH]n1)NC(=O)c1cnc[nH]1	0.040

## C11H14ClP (±0.01 eV)

isomer	relative enthalpy (eV)
CP(C)/C=C/c1cccc(CCl)c1	0.000
CP(C)/C=C\c1cccc(CCl)c1	0.073